Distorted molecules: calculated positions (Å), displacements from the relaxed shape (Å), forces (eV/Å, ±0.009) and work on the way back, half of force times distance (eV); atoms in the order of the SMILES, hydrogens last

# COCSC(=O)CCCl

{"atoms": ["C", "O", "C", "S", "C", "O", "C", "C", "Cl", "H", "H", "H", "H", "H", "H", "H", "H", "H"],
 "positions": [[-2.37, -1.07, -0.38], [-2.52, -0.77, 1.02], [-1.93, 0.36, 1.16], [-0.27, 0.26, 1.68], [0.4, 0.75, 0.24], [-0.04, 1.14, -0.9], [2.11, 0.64, 0.38], [2.63, 0.21, -1.23], [2.34, -1.65, -1.15], [-2.42, -0.68, -0.99], [-1.27, -1.5, -0.39], [-2.74, -2.32, -0.52], [-2.56, 0.67, 2.18], [-2.21, 0.99, 0.26], [2.39, 0.18, 1.13], [2.27, 1.87, 0.34], [3.79, 0.29, -1.2], [2.11, 0.69, -1.91]],
 "displacements": [[-0.2, 0.28, -0.04], [0.1, 0.05, 0.12], [0.09, -0.03, -0.07], [-0.01, 0.01, -0.01], [-0.11, -0.02, 0.06], [0.05, 0.03, -0.09], [0.09, -0.12, 0.14], [0.02, 0.05, -0.21], [0.13, -0.08, -0.01], [-0.1, -0.06, 0.15], [-0.15, 0.12, -0.09], [0.03, -0.08, 0.0], [-0.03, -0.1, 0.07], [-0.15, -0.12, -0.15], [0.02, -0.05, 0.0], [-0.07, 0.07, 0.02], [0.1, 0.05, -0.18], [-0.09, 0.05, -0.01]],
 "forces": [[6.1, -30.67, 33.12], [-2.88, -4.55, -3.93], [-3.12, 5.41, 4.61], [-0.19, 0.1, 0.45], [4.19, 0.8, -5.17], [0.68, -1.34, 4.38], [-5.14, 8.52, -11.36], [4.43, -4.01, 8.88], [0.03, 1.37, -0.77], [-4.07, 22.89, -31.95], [-1.33, 1.23, -0.4], [0.03, 4.03, 0.22], [1.9, 0.86, -2.25], [1.26, 0.43, 1.36], [3.02, -4.26, 6.43], [0.2, -3.19, 0.69], [-2.33, 0.14, -0.61], [-2.79, 2.24, -3.7]],
 "work": [[5.57], [0.49], [0.38], [0.0], [0.39], [0.2], [1.54], [0.99], [0.05], [2.88], [-0.19], [0.16], [0.15], [0.22], [-0.14], [0.11], [0.06], [-0.2]]}

Sum of the work: 12.67 eV. Energy above the relaxed shape: 10.65 eV

# N#CC[C@H]1CC[C@H](C=O)C1

{"atoms": ["N", "C", "C", "C", "C", "C", "C", "C", "O", "C", "H", "H", "H", "H", "H", "H", "H", "H", "H", "H", "H"],
 "positions": [[-3.3, -1.32, -1.81], [-2.12, -0.4, -1.94], [-0.96, 0.49, -2.01], [-0.13, 0.45, -0.73], [-0.89, 0.86, 0.53], [-0.01, 0.36, 1.69], [0.89, -0.76, 1.08], [2.33, -0.31, 1.16], [3.04, -0.08, 0.21], [0.41, -0.93, -0.36], [-0.35, 0.18, -2.87], [-1.31, 1.5, -2.21], [0.72, 1.12, -0.87], [-1.08, 1.93, 0.58], [-1.85, 0.34, 0.55], [-0.61, -0.02, 2.52], [0.61, 1.17, 2.08], [0.81, -1.68, 1.66], [2.71, -0.17, 2.19], [1.21, -1.26, -1.02], [-0.4, -1.66, -0.4]],
 "displacements": [[-0.27, -0.22, 0.03], [0.0, 0.0, 0.0], [0.0, 0.0, 0.0], [0.0, 0.0, 0.0], [0.0, 0.0, 0.0], [0.0, 0.0, 0.0], [0.0, 0.0, 0.0], [0.0, 0.0, 0.0], [0.0, 0.0, 0.0], [0.0, 0.0, 0.0], [0.0, 0.0, 0.0], [0.0, 0.0, 0.0], [0.0, 0.0, 0.0], [0.0, 0.0, 0.0], [0.0, 0.0, 0.0], [0.0, 0.0, 0.0], [0.0, 0.0, 0.0], [0.0, 0.0, 0.0], [0.0, 0.0, 0.0], [0.0, 0.0, 0.0], [0.0, 0.0, 0.0]],
 "forces": [[10.17, 7.89, -1.07], [-10.2, -7.88, 1.0], [0.0, -0.02, 0.07], [0.06, -0.04, 0.11], [-0.02, 0.02, 0.01], [0.0, 0.01, -0.02], [-0.01, 0.0, 0.0], [0.03, 0.02, 0.0], [-0.01, -0.01, 0.01], [0.02, -0.01, 0.01], [0.02, -0.04, -0.06], [-0.05, 0.05, -0.01], [0.0, 0.02, -0.02], [0.0, 0.0, 0.01], [0.01, 0.0, -0.01], [0.0, 0.0, 0.0], [0.0, 0.0, 0.01], [0.0, -0.01, -0.01], [-0.01, 0.0, -0.01], [-0.01, 0.01, 0.0], [-0.01, 0.0, -0.01]],
 "work": [[2.26], [0.0], [0.0], [0.0], [0.0], [0.0], [0.0], [0.0], [0.0], [0.0], [0.0], [0.0], [0.0], [0.0], [0.0], [0.0], [0.0], [0.0], [0.0], [0.0], [0.0]]}

Sum of the work: 2.26 eV. Energy above the relaxed shape: 3.36 eV

# CSc1cccnc1-c1ccc(F)cc1

{"atoms": ["C", "S", "C", "C", "C", "C", "N", "C", "C", "C", "C", "C", "F", "C", "C", "H", "H", "H", "H", "H", "H", "H", "H", "H", "H"],
 "positions": [[1.53, -1.21, -1.8], [-0.2, -1.72, -1.85], [-0.62, -1.67, -0.13], [-1.02, -2.97, 0.4], [-1.32, -2.89, 1.82], [-1.16, -1.71, 2.54], [-0.79, -0.56, 1.99], [-0.55, -0.51, 0.67], [-0.18, 0.83, 0.15], [0.75, 1.59, 0.86], [1.12, 2.86, 0.42], [0.53, 3.35, -0.73], [0.87, 4.57, -1.16], [-0.42, 2.63, -1.44], [-0.77, 1.36, -1.0], [1.89, -1.26, -2.83], [2.1, -1.89, -1.18], [1.62, -0.18, -1.44], [-1.07, -3.76, -0.13], [-1.63, -3.8, 2.31], [-1.35, -1.68, 3.61], [1.18, 1.19, 1.77], [1.84, 3.45, 0.95], [-0.87, 3.07, -2.32], [-1.5, 0.79, -1.54]],
 "displacements": [[0.0, 0.0, 0.0], [0.0, 0.0, 0.0], [0.0, 0.0, 0.0], [0.0, -0.11, -0.07], [0.0, 0.0, 0.0], [0.0, 0.0, 0.0], [0.0, 0.0, 0.0], [0.0, 0.0, 0.0], [0.0, 0.0, 0.0], [0.0, 0.0, 0.0], [0.0, 0.0, 0.0], [0.0, 0.0, 0.0], [0.0, 0.0, 0.0], [0.0, 0.0, 0.0], [0.0, 0.0, 0.0], [0.0, 0.0, 0.0], [0.0, 0.0, 0.0], [0.0, 0.0, 0.0], [0.0, 0.0, 0.0], [0.0, 0.0, 0.0], [0.0, 0.0, 0.0], [0.0, 0.0, 0.0], [0.0, 0.0, 0.0], [0.0, 0.0, 0.0], [0.0, 0.0, 0.0]],
 "forces": [[0.0, 0.03, -0.05], [0.08, 0.17, -0.14], [-0.46, -2.38, -0.22], [0.53, 9.39, 6.44], [0.23, -1.25, -2.25], [0.06, -0.11, -0.47], [0.02, 0.08, 0.0], [-0.11, -0.37, 0.17], [0.02, -0.02, -0.06], [-0.01, 0.01, -0.02], [-0.04, -0.03, -0.03], [0.02, -0.01, 0.05], [0.0, 0.01, -0.01], [-0.03, -0.01, -0.03], [0.01, 0.0, 0.03], [0.01, 0.0, 0.0], [0.0, 0.0, 0.01], [0.0, -0.01, -0.01], [-0.29, -5.44, -3.65], [-0.05, 0.03, 0.24], [-0.02, -0.07, -0.03], [0.0, 0.0, 0.0], [0.01, 0.01, 0.01], [0.01, -0.01, 0.01], [0.0, 0.0, -0.01]],
 "work": [[0.0], [0.0], [0.0], [0.74], [0.0], [0.0], [0.0], [0.0], [0.0], [0.0], [0.0], [0.0], [0.0], [0.0], [0.0], [0.0], [0.0], [0.0], [0.0], [0.0], [0.0], [0.0], [0.0], [0.0], [0.0]]}

Sum of the work: 0.74 eV. Energy above the relaxed shape: 0.69 eV

# C=C(CC#N)CO/C=C/C(C)C

{"atoms": ["C", "C", "C", "C", "N", "C", "O", "C", "C", "C", "C", "C", "H", "H", "H", "H", "H", "H", "H", "H", "H", "H", "H", "H", "H", "H", "H"],
 "positions": [[-3.01, -1.31, -2.06], [-2.07, -0.43, -2.0], [-1.87, 0.68, -2.99], [-2.82, 0.65, -4.14], [-3.64, 0.57, -4.9], [-0.98, -0.46, -0.9], [-0.93, 0.84, -0.34], [0.0, 1.03, 0.62], [0.89, 0.11, 1.11], [1.83, 0.43, 2.2], [3.28, 0.25, 1.68], [1.66, -0.47, 3.39], [-3.09, -2.07, -1.29], [-3.74, -1.34, -2.88], [-1.89, 1.66, -2.51], [-0.86, 0.63, -3.45], [0.01, -0.71, -1.34], [-1.25, -1.21, -0.18], [-0.05, 2.01, 1.01], [0.9, -0.85, 0.68], [1.73, 1.46, 2.45], [3.47, -0.78, 1.28], [3.46, 0.88, 0.81], [4.02, 0.51, 2.43], [1.77, -1.52, 3.15], [2.38, -0.21, 4.16], [0.65, -0.29, 3.79]],
 "displacements": [[0.0, 0.01, -0.01], [-0.04, 0.0, 0.0], [-0.02, 0.0, 0.01], [0.01, -0.01, -0.06], [-0.03, -0.05, 0.03], [0.01, 0.0, 0.02], [0.0, 0.01, -0.01], [-0.01, 0.03, -0.02], [0.01, 0.02, 0.01], [-0.04, 0.01, 0.02], [-0.02, -0.01, 0.03], [0.01, -0.01, -0.02], [0.01, 0.02, 0.0], [0.0, -0.01, -0.03], [0.02, 0.02, -0.02], [-0.01, 0.01, -0.01], [0.02, -0.02, 0.01], [-0.02, 0.0, -0.01], [-0.03, 0.0, -0.01], [0.01, 0.07, -0.04], [0.0, -0.01, -0.02], [-0.01, -0.01, -0.06], [-0.02, -0.03, 0.01], [-0.01, 0.01, 0.0], [-0.01, -0.01, 0.0], [0.01, 0.0, -0.03], [0.0, 0.03, -0.02]],
 "forces": [[-1.73, -1.61, -0.21], [2.49, 1.34, 0.63], [0.44, 0.47, -1.43], [3.3, 0.22, 4.24], [-3.08, -0.25, -3.24], [-0.8, 0.57, -1.48], [0.04, -0.14, -0.03], [1.37, -2.13, 0.66], [-2.17, 2.19, -1.03], [1.99, -1.1, -0.93], [0.05, -0.35, -0.53], [-0.97, 0.41, 0.9], [-0.06, 0.0, -0.1], [0.24, 0.07, 0.37], [-0.27, -0.15, 0.0], [-0.34, -0.19, 0.38], [-0.32, 0.04, 0.11], [0.01, -0.33, 0.56], [-0.09, 0.91, 0.3], [0.15, -1.1, -0.23], [-0.26, 0.89, 0.5], [-0.25, 0.56, 0.7], [-0.01, 0.38, -0.14], [-0.1, -0.24, -0.03], [0.0, -0.05, -0.18], [0.12, -0.05, 0.11], [0.22, -0.34, 0.09]],
 "work": [[0.01], [0.05], [0.01], [0.11], [0.0], [0.02], [0.0], [0.05], [-0.01], [0.05], [0.01], [0.02], [0.0], [0.01], [0.0], [0.0], [0.0], [0.0], [0.0], [0.03], [0.01], [0.02], [0.01], [0.0], [0.0], [0.0], [0.01]]}

Sum of the work: 0.41 eV. Energy above the relaxed shape: 0.44 eV

# CC(=O)C[C@H]1O[C@@H]1N

{"atoms": ["C", "C", "O", "C", "C", "O", "C", "N", "H", "H", "H", "H", "H", "H", "H", "H", "H"],
 "positions": [[-1.44, -2.02, -0.03], [-1.69, -0.52, 0.05], [-2.86, -0.21, 0.61], [-1.03, 0.22, -0.6], [0.25, 0.66, 0.26], [1.2, -0.31, 0.34], [1.56, 0.95, -0.23], [2.46, 1.95, 0.34], [-1.56, -2.47, -1.0], [-2.12, -2.56, 0.56], [-0.36, -2.24, 0.38], [-0.52, -0.11, -1.7], [-1.37, 1.24, -0.8], [-0.05, 1.33, 1.22], [1.71, 0.83, -1.2], [2.26, 1.92, 1.41], [3.44, 1.58, 0.29]],
 "displacements": [[0.02, 0.06, -0.03], [0.14, 0.1, 0.01], [-0.07, 0.0, -0.03], [-0.14, -0.11, 0.07], [0.01, -0.04, 0.0], [-0.06, -0.01, -0.1], [-0.04, 0.0, -0.02], [0.01, 0.08, -0.09], [-0.01, -0.03, 0.02], [-0.01, 0.09, -0.1], [0.05, -0.04, 0.09], [-0.04, 0.01, -0.13], [0.08, 0.01, 0.13], [0.01, 0.14, 0.04], [-0.1, 0.01, 0.07], [0.02, -0.02, 0.0], [0.02, -0.03, -0.03]],
 "forces": [[3.15, 0.33, 0.99], [-17.14, -13.62, 10.57], [4.65, -0.39, -1.48], [14.41, 14.73, -12.58], [-2.83, 1.95, 1.51], [1.83, -1.26, 1.9], [0.63, 1.63, 1.68], [-0.21, -2.2, 2.82], [0.4, 0.51, -0.58], [-1.14, -0.48, 1.37], [-1.77, 0.18, -0.99], [-1.41, 0.26, 3.1], [-0.91, -0.33, -0.02], [0.4, -1.99, -1.74], [0.74, -0.25, -4.04], [0.52, 0.41, -2.36], [-1.33, 0.52, -0.15]],
 "work": [[-0.03], [1.83], [0.14], [2.26], [0.05], [0.14], [0.03], [0.22], [0.02], [0.08], [0.09], [0.17], [0.04], [0.17], [0.18], [0.0], [0.02]]}

Sum of the work: 5.42 eV. Energy above the relaxed shape: 4.69 eV